Bond lengths and angles (computed, gas phase, atoms numbered as in the SMILES, hydrogens last)

**CC(=O)Nc1cccc(/C=C\CC(N)=O)c1**

{"bond": "C1-C2", "length_angstrom": 1.508}
{"bond": "C2=O3", "length_angstrom": 1.220}
{"bond": "C2-N4", "length_angstrom": 1.363}
{"bond": "N4-C5", "length_angstrom": 1.412}
{"bond": "C5:C6", "length_angstrom": 1.394}
{"bond": "C6:C7", "length_angstrom": 1.388}
{"bond": "C7:C8", "length_angstrom": 1.388}
{"bond": "C8:C9", "length_angstrom": 1.397}
{"bond": "C9-C10", "length_angstrom": 1.473}
{"bond": "C10=C11", "length_angstrom": 1.339}
{"bond": "C11-C12", "length_angstrom": 1.499}
{"bond": "C12-C13", "length_angstrom": 1.522}
{"bond": "C13-N14", "length_angstrom": 1.352}
{"bond": "C13=O15", "length_angstrom": 1.218}
{"bond": "C9:C16", "length_angstrom": 1.397}
{"bond": "C16:C5", "length_angstrom": 1.391}
{"bond": "C1-H17", "length_angstrom": 1.089}
{"bond": "C1-H18", "length_angstrom": 1.085}
{"bond": "C1-H19", "length_angstrom": 1.088}
{"bond": "N4-H20", "length_angstrom": 1.005}
{"bond": "C6-H21", "length_angstrom": 1.082}
{"bond": "C7-H22", "length_angstrom": 1.080}
{"bond": "C8-H23", "length_angstrom": 1.081}
{"bond": "C10-H24", "length_angstrom": 1.084}
{"bond": "C11-H25", "length_angstrom": 1.083}
{"bond": "C12-H26", "length_angstrom": 1.092}
{"bond": "C12-H27", "length_angstrom": 1.087}
{"bond": "N14-H28", "length_angstrom": 1.007}
{"bond": "N14-H29", "length_angstrom": 1.004}
{"bond": "C16-H30", "length_angstrom": 1.076}

{"angle": "C1-C2-O3", "value_degrees": 121.7}
{"angle": "C1-C2-N4", "value_degrees": 114.6}
{"angle": "O3-C2-N4", "value_degrees": 123.7}
{"angle": "C2-N4-C5", "value_degrees": 127.5}
{"angle": "N4-C5-C6", "value_degrees": 117.7}
{"angle": "N4-C5-C16", "value_degrees": 122.1}
{"angle": "C6-C5-C16", "value_degrees": 120.2}
{"angle": "C5-C6-C7", "value_degrees": 119.7}
{"angle": "C6-C7-C8", "value_degrees": 120.3}
{"angle": "C7-C8-C9", "value_degrees": 120.4}
{"angle": "C8-C9-C10", "value_degrees": 119.5}
{"angle": "C8-C9-C16", "value_degrees": 119.2}
{"angle": "C10-C9-C16", "value_degrees": 121.3}
{"angle": "C9-C10-C11", "value_degrees": 127.1}

**C=C/C=C(/COC)C(=O)[S@@](C)=O**

{"bond": "C1=C2", "length_angstrom": 1.340}
{"bond": "C2-C3", "length_angstrom": 1.450}
{"bond": "C3=C4", "length_angstrom": 1.349}
{"bond": "C4-C5", "length_angstrom": 1.497}
{"bond": "C5-O6", "length_angstrom": 1.415}
{"bond": "O6-C7", "length_angstrom": 1.414}
{"bond": "C4-C8", "length_angstrom": 1.480}
{"bond": "C8=O9", "length_angstrom": 1.206}
{"bond": "C8-S10", "length_angstrom": 1.867}
{"bond": "S10-C11", "length_angstrom": 1.800}
{"bond": "S10=O12", "length_angstrom": 1.482}
{"bond": "C1-H13", "length_angstrom": 1.079}
{"bond": "C1-H14", "length_angstrom": 1.082}
{"bond": "C2-H15", "length_angstrom": 1.080}
{"bond": "C3-H16", "length_angstrom": 1.086}
{"bond": "C5-H17", "length_angstrom": 1.096}
{"bond": "C5-H18", "length_angstrom": 1.093}
{"bond": "C7-H19", "length_angstrom": 1.092}
{"bond": "C7-H20", "length_angstrom": 1.094}
{"bond": "C7-H21", "length_angstrom": 1.087}
{"bond": "C11-H22", "length_angstrom": 1.087}
{"bond": "C11-H23", "length_angstrom": 1.087}
{"bond": "C11-H24", "length_angstrom": 1.087}

{"angle": "C1-C2-C3", "value_degrees": 121.2}
{"angle": "C2-C3-C4", "value_degrees": 127.6}
{"angle": "C3-C4-C5", "value_degrees": 121.8}
{"angle": "C3-C4-C8", "value_degrees": 121.0}
{"angle": "C5-C4-C8", "value_degrees": 117.1}
{"angle": "C4-C5-O6", "value_degrees": 107.5}
{"angle": "C5-O6-C7", "value_degrees": 111.3}
{"angle": "C4-C8-O9", "value_degrees": 126.0}
{"angle": "C4-C8-S10", "value_degrees": 119.6}
{"angle": "O9-C8-S10", "value_degrees": 114.1}
{"angle": "C8-S10-C11", "value_degrees": 93.6}
{"angle": "C8-S10-O12", "value_degrees": 113.0}
{"angle": "C11-S10-O12", "value_degrees": 107.7}

**CC(=O)BC[N+](=O)[O-]**

{"bond": "C1-C2", "length_angstrom": 1.485}
{"bond": "C2=O3", "length_angstrom": 1.231}
{"bond": "C2-B4", "length_angstrom": 1.551}
{"bond": "B4-C5", "length_angstrom": 1.574}
{"bond": "C5-N6", "length_angstrom": 1.485}
{"bond": "N6=O7", "length_angstrom": 1.220}
{"bond": "N6-O8", "length_angstrom": 1.222}
{"bond": "C1-H9", "length_angstrom": 1.087}
{"bond": "C1-H10", "length_angstrom": 1.090}
{"bond": "C1-H11", "length_angstrom": 1.091}
{"bond": "B4-H12", "length_angstrom": 1.185}
{"bond": "C5-H13", "length_angstrom": 1.088}
{"bond": "C5-H14", "length_angstrom": 1.090}

{"angle": "C1-C2-O3", "value_degrees": 124.3}
{"angle": "C1-C2-B4", "value_degrees": 138.3}
{"angle": "O3-C2-B4", "value_degrees": 97.4}
{"angle": "C2-B4-C5", "value_degrees": 118.8}
{"angle": "B4-C5-N6", "value_degrees": 111.3}
{"angle": "C5-N6-O7", "value_degrees": 117.7}
{"angle": "C5-N6-O8", "value_degrees": 116.9}
{"angle": "O7-N6-O8", "value_degrees": 125.4}